Computed vibrations of FC(F)(F)O[C@H]1CO[C@@H]2CSCS[C@@H]21, C7H9F3O2S2 (isolated molecules, harmonic):

Frequencies (harmonic, cm-1): 35, 51, 55, 88, 142, 175, 184, 236, 257, 297, 326, 341, 386, 456, 481, 612, 623, 636, 645, 672, 697, 733, 776, 789, 809, 817, 855, 879, 930, 943, 1007, 1026, 1074, 1089, 1108, 1137, 1168, 1189, 1209, 1220, 1248, 1252, 1265, 1276, 1313, 1318, 1330, 1354, 1395, 1396, 1421, 1434, 1454, 1512, 2965, 3044, 3050, 3063, 3104, 3108, 3116, 3118, 3132
Zero-point energy: 104.1 kcal/mol
Entropy at 298.15 K (vibrations below 60 cm^-1 counted as 60): 477.3 J/(mol K)
Rotational constants (GHz): 1.231, 0.306, 0.286